Calculated reaction enthalpies from bond strengths (isolated molecules, 298.15 K, bond dissociation enthalpies in kcal/mol, ±0.5 kcal/mol)

CC(=O)N1C=CCC1 + hydrogen fluoride, F → fluoromethane, CF + O=CN1C=CCC1; broken C-C in CC(=O)N1C=CCC1 87.8, F-H in hydrogen fluoride, F 136.3; formed C-F in fluoromethane, CF 110.3, C-H in O=CN1C=CCC1 94.3; ΔH 224.1 - 204.6 = 19.5 kcal/mol